Conformers of CC(C)[C@@]1(C#N)CN[C@H]1O, calculated (gas phase, atoms numbered as in the SMILES, hydrogens last, from a machine-learned potential, ±0.4 kJ/mol)

conformer: shape, relative energy (kJ/mol)
- 1: C1-C2-C4-C5 58°; N8-C9-O10-H22 32°, 0.00
- 2: C1-C2-C4-C5 -47°; N8-C9-O10-H22 38°, 10.45
- 3: C1-C2-C4-C5 59°; N8-C9-O10-H22 -98°, 12.31
- 4: C1-C2-C4-C5 -54°; N8-C9-O10-H22 -149°, 15.57